Vibrations (calculated, isolated molecules, harmonic)

Clc1ccc(/C=C\C=C\C2CC2)cc1, C13H13Cl

Harmonic vibrations (cm^-1): 28, 35, 52, 88, 110, 170, 179, 236, 281, 304, 330, 382, 396, 421, 478, 538, 558, 603, 640, 697, 737, 764, 785, 816, 828, 833, 844, 862, 873, 921, 968, 971, 988, 1012, 1024, 1034, 1050, 1079, 1096, 1120, 1122, 1130, 1138, 1197, 1203, 1215, 1228, 1249, 1297, 1310, 1329, 1338, 1412, 1425, 1450, 1472, 1515, 1529, 1606, 1639, 1654, 1697, 3129, 3145, 3147, 3154, 3158, 3165, 3180, 3182, 3194, 3211, 3213, 3235, 3248
Zero-point energy: 138.2 kcal/mol
Entropy at 298.15 K (vibrations below 60 cm^-1 counted as 60): 481.7 J/(mol K)
Rotational constants (GHz): 1.083, 0.254, 0.213

C=CC/C=C/[C@H]1C[C@@H]1CO, C9H14O

Harmonic vibrations (cm^-1): 29, 57, 81, 102, 120, 160, 209, 293, 317, 334, 366, 425, 433, 470, 592, 677, 795, 822, 823, 901, 907, 936, 952, 960, 994, 997, 1020, 1049, 1067, 1074, 1110, 1119, 1133, 1157, 1180, 1221, 1235, 1251, 1298, 1320, 1326, 1334, 1354, 1370, 1419, 1456, 1456, 1481, 1508, 1519, 1690, 1717, 2999, 3028, 3075, 3098, 3122, 3131, 3141, 3141, 3148, 3152, 3176, 3235, 3235, 3827
Zero-point energy: 131.7 kcal/mol
Entropy at 298.15 K (vibrations below 60 cm^-1 counted as 60): 443.3 J/(mol K)
Rotational constants (GHz): 2.457, 0.515, 0.478

C=CC/C=C\[C@H]1C[C@H]1CO, C9H14O

Harmonic vibrations (cm^-1): 21, 62, 92, 103, 154, 188, 249, 280, 344, 381, 420, 434, 482, 568, 590, 652, 745, 810, 828, 865, 928, 941, 947, 957, 988, 997, 1015, 1022, 1030, 1067, 1082, 1108, 1134, 1163, 1189, 1220, 1247, 1250, 1281, 1305, 1327, 1348, 1362, 1404, 1441, 1454, 1461, 1486, 1501, 1513, 1689, 1699, 3016, 3031, 3094, 3099, 3135, 3141, 3142, 3150, 3162, 3164, 3172, 3231, 3238, 3788
Zero-point energy: 132.1 kcal/mol
Entropy at 298.15 K (vibrations below 60 cm^-1 counted as 60): 431.1 J/(mol K)
Rotational constants (GHz): 1.796, 0.966, 0.730

CC#C[C@H]1NC(=O)[C@H]1S(C)(=O)=O, C7H9NO3S

Harmonic vibrations (cm^-1): 20, 44, 54, 79, 126, 135, 168, 210, 241, 269, 312, 324, 354, 366, 438, 478, 487, 500, 577, 652, 704, 757, 813, 865, 922, 985, 989, 992, 1024, 1054, 1059, 1150, 1181, 1195, 1209, 1236, 1288, 1356, 1374, 1386, 1396, 1418, 1459, 1468, 1488, 1490, 1860, 2327, 3052, 3055, 3075, 3126, 3129, 3132, 3165, 3171, 3627
Zero-point energy: 98.4 kcal/mol
Entropy at 298.15 K (vibrations below 60 cm^-1 counted as 60): 478.0 J/(mol K)
Rotational constants (GHz): 1.143, 0.728, 0.521